Reaction thermochemistry (calculated, isolated molecules, 298.15 K, machine-learned potential, ±0.6 kcal/mol):

reaction: type | ΔH (kcal/mol) | ΔG (kcal/mol)
Cc1ncccc1NO + nitric acid, O[N+](=O)[O-] → Cc1nc([N+](=O)[O-])ccc1NO + water, O: nitration of the aromatic ring with nitric acid | -30.2 | -28.8
CNC(=O)N[SiH3] + water, O → CNC(=O)O + N[SiH3]: hydrolysis of the C(=O)-N bond | 2.0 | 0.4
CC(C)(C=O)CN + methanol, CO → COC(O)C(C)(C)CN: addition of methanol to the carbonyl group | -10.5 | 2.2
COCC(F)NC(C)=O + water, O → acetic acid, CC(=O)O + COCC(N)F: hydrolysis of the C(=O)-N bond | 1.7 | 0.8
CCNC(=S)NBr + methane, C → ethane, CC + CNC(=S)NBr: exchange of groups with methane | 4.7 | 3.6
NC1CCC(F)C1 + chlorine, ClCl → NC1(Cl)CCC(F)C1 + hydrogen chloride, Cl: chlorination of a saturated carbon | -36.8 | -35.6